# Computed geometry and vibrations (gas phase, Å, at the energy minimum)

## C=CC/C=C\Cl, C5H7Cl

13
C=CC/C=C\Cl
C -0.38 -2.26 0.63
C -0.28 -1.22 -0.19
C -0.60 0.20 0.20
C 0.63 1.05 0.16
C 0.86 2.08 -0.65
Cl -0.27 2.65 -1.83
H -0.13 -3.26 0.31
H -0.72 -2.14 1.65
H 0.07 -1.37 -1.21
H -1.02 0.20 1.21
H -1.35 0.61 -0.47
H 1.43 0.79 0.84
H 1.78 2.65 -0.64

Harmonic vibrations (cm^-1): 31, 84, 201, 239, 419, 467, 564, 649, 727, 776, 904, 938, 952, 962, 1019, 1042, 1133, 1224, 1277, 1307, 1324, 1371, 1457, 1485, 1675, 1693, 3045, 3101, 3143, 3158, 3165, 3229, 3237
Zero-point energy: 2.852 eV
Entropy at 298.15 K (vibrations below 60 cm^-1 counted as 60): 349.9 J/(mol K)
Rotational constants (GHz): 8.792, 1.186, 1.108

## CCO[C@@H](OB(O)O)N1C[C@@](C)(C#N)O[C@@H]1OCC, C10H19BN2O6

38
CCO[C@@H](OB(O)O)N1C[C@@](C)(C#N)O[C@@H]1OCC
C -2.47 -3.22 0.72
C -1.32 -2.41 0.19
O -0.99 -1.42 1.19
C 0.26 -0.83 1.05
O 1.32 -1.73 1.17
B 1.43 -2.50 2.31
O 0.44 -2.65 3.23
O 2.62 -3.15 2.46
N 0.39 -0.24 -0.25
C 1.70 0.27 -0.64
C 1.33 0.98 -1.94
C 2.20 2.17 -2.28
C 1.32 0.01 -3.06
N 1.35 -0.73 -3.94
O -0.02 1.41 -1.72
C -0.51 0.84 -0.53
O -0.50 1.76 0.52
C -1.58 2.69 0.52
C -1.34 3.89 -0.37
H -3.32 -2.57 0.95
H -2.79 -3.94 -0.03
H -2.19 -3.76 1.62
H -0.44 -3.03 -0.00
H -1.57 -1.90 -0.74
H 0.31 -0.09 1.85
H -0.38 -2.25 2.92
H 2.61 -3.71 3.24
H 2.10 0.99 0.08
H 2.41 -0.54 -0.78
H 3.22 1.85 -2.45
H 2.16 2.88 -1.45
H 1.83 2.66 -3.18
H -1.54 0.50 -0.71
H -2.50 2.17 0.23
H -1.69 3.00 1.56
H -2.16 4.60 -0.26
H -1.26 3.60 -1.41
H -0.42 4.39 -0.08

Harmonic vibrations (cm^-1): 12, 27, 37, 44, 52, 75, 78, 84, 98, 116, 169, 174, 203, 216, 225, 237, 254, 273, 283, 302, 339, 360, 382, 393, 410, 473, 485, 495, 524, 560, 597, 627, 653, 678, 700, 722, 774, 803, 808, 817, 851, 894, 896, 930, 958, 990, 1019, 1028, 1036, 1042, 1072, 1099, 1108, 1116, 1132, 1135, 1149, 1170, 1191, 1192, 1211, 1216, 1253, 1276, 1285, 1310, 1335, 1348, 1374, 1391, 1398, 1404, 1411, 1417, 1420, 1431, 1434, 1455, 1475, 1491, 1493, 1497, 1501, 1505, 1508, 1518, 1522, 1535, 2289, 3010, 3019, 3043, 3047, 3048, 3054, 3059, 3065, 3102, 3102, 3123, 3131, 3134, 3140, 3148, 3150, 3158, 3772, 3892
Zero-point energy: 8.522 eV
Entropy at 298.15 K (vibrations below 60 cm^-1 counted as 60): 626.7 J/(mol K)
Rotational constants (GHz): 0.476, 0.252, 0.219